Computed reaction enthalpies from bond strengths (isolated molecules, 298.15 K, bond dissociation enthalpies in kJ/mol, from a machine-learned potential, ±3 kJ/mol)

O=C(O)Cc1ccc(F)cc1 + ClCl → Cl + O=C(O)Cc1ccc(F)cc1Cl
Broken: H-C in O=C(O)Cc1ccc(F)cc1 473, Cl-Cl in ClCl 242
Formed: H-Cl in Cl 431, C-Cl in O=C(O)Cc1ccc(F)cc1Cl 406
ΔH = 715 - 837 = -122 kJ/mol

CC(=O)NCOC(=O)C=Cc1ccc(Cl)cc1 + C → CC=CC(=O)OCNC(C)=O + Clc1ccccc1
Broken: C-C in CC(=O)NCOC(=O)C=Cc1ccc(Cl)cc1 500, C-H in C 438
Formed: C-C in CC=CC(=O)OCNC(C)=O 436, C-H in Clc1ccccc1 475
ΔH = 938 - 911 = 27 kJ/mol